# Electron affinities of radicals (computed, isolated molecules, 298.15 K, ±0.02 eV)

| radical | anion | electron affinity (eV) |
| --- | --- | --- |
| C1COC2CC[N]C2C1 | C1COC2CC[N-]C2C1 | 0.751 |
| CC[CH]C#N | CC[CH-]C#N | 1.336 |
| [O]Nc1cnn[nH]1 | [O-]Nc1cnn[nH]1 | 1.622 |
| O[N]c1cnn[nH]1 | O[N-]c1cnn[nH]1 | 1.706 |
| C[C](CO)C(=O)O | C[C-](CO)C(=O)O | 1.891 |
| CN(C)CCCCC[O] | CN(C)CCCCC[O-] | 1.892 |
| COCNC(=O)[CH]Br | COCNC(=O)[CH-]Br | 2.039 |
| [CH2]C(=O)CC(Cl)Cl | [CH2-]C(=O)CC(Cl)Cl | 2.351 |
| CS(=O)(=O)C[CH]C#N | CS(=O)(=O)C[CH-]C#N | 2.391 |
| C=CCNC(=O)[N]CC | C=CCNC(=O)[N-]CC | 2.422 |
| C=CC[N]C(=O)NCC | C=CC[N-]C(=O)NCC | 2.466 |
| N#C[CH]CS(N)(=O)=O | N#C[CH-]CS(N)(=O)=O | 2.480 |
| N#CC[CH]S(N)(=O)=O | N#CC[CH-]S(N)(=O)=O | 2.579 |
| CS(=O)(=O)[CH]CC#N | CS(=O)(=O)[CH-]CC#N | 2.658 |
| [CH2]S(=O)(=O)CCC#N | [CH2-]S(=O)(=O)CCC#N | 2.764 |
| [O]c1nc(Cl)cs1 | [O-]c1nc(Cl)cs1 | 2.954 |
| ONC1=CN=N[N]1 | ONc1cnn[n-]1 | 3.135 |
| COC[N]C(=O)CBr | COC[N-]C(=O)CBr | 3.238 |
| [C]#Cc1csc(F)n1 | [C-]#Cc1csc(F)n1 | 3.439 |
| N#CCCS([NH])(=O)=O | N#CCCS([NH-])(=O)=O | 3.781 |
| CC(CO)C([O])=O | CC(CO)C(=O)[O-] | 3.876 |